## Bond lengths and angles, calculated (isolated molecules, atoms numbered as in the SMILES, hydrogens last)

### O=C(CCl)NCCc1ccccc1

bond	length (Å)
O1=C2	1.220
C2-C3	1.519
C3-Cl4	1.783
C2-N5	1.344
N5-C6	1.449
C6-C7	1.531
C7-C8	1.503
C8:C9	1.396
C9:C10	1.390
C10:C11	1.391
C11:C12	1.390
C12:C13	1.392
C13:C8	1.394

angle	value (degrees)
O1-C2-C3	117.8
O1-C2-N5	124.4
C3-C2-N5	117.8
C2-C3-Cl4	115.8
C2-N5-C6	120.9
N5-C6-C7	112.3
C6-C7-C8	111.6
C7-C8-C9	120.5
C7-C8-C13	120.8
C9-C8-C13	118.5
C8-C9-C10	120.9
C9-C10-C11	120.1
C10-C11-C12	119.6
C11-C12-C13	120.1

### C=CCC(=O)NCCF

bond	length (Å)
C1=C2	1.333
C2-C3	1.496
C3-C4	1.522
C4=O5	1.219
C4-N6	1.356
N6-C7	1.445
C7-C8	1.508
C8-F9	1.391

angle	value (degrees)
C1-C2-C3	124.1
C2-C3-C4	115.1
C3-C4-O5	121.8
C3-C4-N6	115.7
O5-C4-N6	122.5
C4-N6-C7	120.5
N6-C7-C8	112.3
C7-C8-F9	109.1

### CC(C)(C)C/C=C\CC(C)(C)C

bond	length (Å)
C1-C2	1.526
C2-C3	1.527
C2-C4	1.526
C2-C5	1.542
C5-C6	1.499
C6=C7	1.338
C7-C8	1.498
C8-C9	1.542
C9-C10	1.526
C9-C11	1.527
C9-C12	1.526

angle	value (degrees)
C1-C2-C3	109.2
C1-C2-C4	109.3
C1-C2-C5	108.1
C3-C2-C4	109.6
C3-C2-C5	110.6
C4-C2-C5	110.1
C2-C5-C6	114.9
C5-C6-C7	126.8
C6-C7-C8	126.9
C7-C8-C9	114.9
C8-C9-C10	108.0
C8-C9-C11	110.6
C8-C9-C12	110.0
C10-C9-C11	109.2